# Tautomeric equilibria, computed (gas phase, 298.15 K, ±0.5 kcal/mol)

| tautomer A | tautomer B | ΔH (A to B) (kcal/mol) | ΔG (A to B) (kcal/mol) |
| --- | --- | --- | --- |
| Nc1nnoc1Sc1nnn[nH]1 | Nc1nnoc1Sc1nn[nH]n1 | -1.1 | -1.1 |